Electron affinities of radicals, calculated (isolated molecules, 298.15 K, from a machine-learned potential, ±2 kJ/mol):

| radical | anion | electron affinity (kJ/mol) |
| --- | --- | --- |
| O=C1C=C(c2ccco2)C=C[N]1 | O=c1cc(-c2ccco2)cc[n-]1 | 273 |
| O=C1C=C(c2ccc(Cl)cc2)C=C[N]1 | O=c1cc(-c2ccc(Cl)cc2)cc[n-]1 | 287 |